**Computed bond dissociation enthalpies of c1ccc(Cc2cnccc2C2CC2)cc1 (isolated molecules, 298.15 K, ±0.6 kcal/mol)**

bond,radicals formed,bond dissociation enthalpy (kcal/mol)
C-C,[c]1ccncc1Cc1ccccc1 + [CH]1CC1,113.2
C-H,[c]1ccc(Cc2cnccc2C2CC2)cc1 + hydrogen atom ([H]),112.9
C-H,[c]1ccccc1Cc1cnccc1C1CC1 + hydrogen atom ([H]),112.6
C-H,[c]1cccc(Cc2cnccc2C2CC2)c1 + hydrogen atom ([H]),112.5
C-H,[c]1cncc(Cc2ccccc2)c1C1CC1 + hydrogen atom ([H]),112.2
C-H,[CH]1CC1c1ccncc1Cc1ccccc1 + hydrogen atom ([H]),108.8
C-H,[c]1cc(C2CC2)c(Cc2ccccc2)cn1 + hydrogen atom ([H]),107.3
C-H,[c]1nccc(C2CC2)c1Cc1ccccc1 + hydrogen atom ([H]),107.2
C-H,c1ccc(Cc2cnccc2[C]2CC2)cc1 + hydrogen atom ([H]),97.3
C-C,phenyl radical ([c]1ccccc1) + [CH2]c1cnccc1C1CC1,91.6
C-C,benzyl radical ([CH2]c1ccccc1) + [c]1cnccc1C1CC1,90.8
C-H,[CH](c1ccccc1)c1cnccc1C1CC1 + hydrogen atom ([H]),84.7